Bond dissociation enthalpy by substituent (calculated, isolated molecules, 298.15 K, ±0.6 kcal/mol)

{"substituent": "4-nitrophenyl", "molecule": "CN(CCC#N)C(=O)Cc1ccc([N+](=O)[O-])cc1", "product": "CN([C]=O)CCC#N + [CH2]c1ccc([N+](=O)[O-])cc1", "bond_dissociation_enthalpy_kcal_per_mol": 73.7}
{"substituent": "H", "molecule": "CC(=O)N(C)CCC#N", "product": "[CH3] + CN([C]=O)CCC#N", "bond_dissociation_enthalpy_kcal_per_mol": 87.7}
{"substituent": "acetoxy", "molecule": "CC(=O)OCC(=O)N(C)CCC#N", "product": "[CH2]OC(C)=O + CN([C]=O)CCC#N", "bond_dissociation_enthalpy_kcal_per_mol": 84.4}
{"substituent": "2-oxopropyl", "molecule": "CC(=O)CCC(=O)N(C)CCC#N", "product": "[CH2]CC(C)=O + CN([C]=O)CCC#N", "bond_dissociation_enthalpy_kcal_per_mol": 89.4}
{"substituent": "cyclopropyl", "molecule": "CN(CCC#N)C(=O)CC1CC1", "product": "CN([C]=O)CCC#N + [CH2]C1CC1", "bond_dissociation_enthalpy_kcal_per_mol": 83.5}
{"substituent": "4-methylphenyl", "molecule": "Cc1ccc(CC(=O)N(C)CCC#N)cc1", "product": "[CH2]c1ccc(C)cc1 + CN([C]=O)CCC#N", "bond_dissociation_enthalpy_kcal_per_mol": 75.0}

{"substituent": "bromo", "molecule": "O=C1CC(Br)CN1c1ccccc1", "product": "O=C1CC(Br)[CH]N1c1ccccc1 + [H]", "bond_dissociation_enthalpy_kcal_per_mol": 88.5}
{"substituent": "methyl", "molecule": "CC1CC(=O)N(c2ccccc2)C1", "product": "CC1[CH]N(c2ccccc2)C(=O)C1 + [H]", "bond_dissociation_enthalpy_kcal_per_mol": 93.5}
{"substituent": "cyano", "molecule": "N#CC1CC(=O)N(c2ccccc2)C1", "product": "N#CC1[CH]N(c2ccccc2)C(=O)C1 + [H]", "bond_dissociation_enthalpy_kcal_per_mol": 94.0}
{"substituent": "carboxy", "molecule": "O=C(O)C1CC(=O)N(c2ccccc2)C1", "product": "O=C(O)C1[CH]N(c2ccccc2)C(=O)C1 + [H]", "bond_dissociation_enthalpy_kcal_per_mol": 93.7}
{"substituent": "trifluoromethyl", "molecule": "O=C1CC(C(F)(F)F)CN1c1ccccc1", "product": "O=C1CC(C(F)(F)F)[CH]N1c1ccccc1 + [H]", "bond_dissociation_enthalpy_kcal_per_mol": 92.9}
{"substituent": "formyl", "molecule": "O=CC1CC(=O)N(c2ccccc2)C1", "product": "O=CC1[CH]N(c2ccccc2)C(=O)C1 + [H]", "bond_dissociation_enthalpy_kcal_per_mol": 92.8}
{"substituent": "amino", "molecule": "NC1CC(=O)N(c2ccccc2)C1", "product": "NC1[CH]N(c2ccccc2)C(=O)C1 + [H]", "bond_dissociation_enthalpy_kcal_per_mol": 93.4}
{"substituent": "methoxy", "molecule": "COC1CC(=O)N(c2ccccc2)C1", "product": "COC1[CH]N(c2ccccc2)C(=O)C1 + [H]", "bond_dissociation_enthalpy_kcal_per_mol": 93.3}

{"substituent": "formyl", "molecule": "CC(=O)C(O)CC=O", "product": "CC(=O)[CH]CC=O + [OH]", "bond_dissociation_enthalpy_kcal_per_mol": 88.9}
{"substituent": "chloromethyl", "molecule": "CC(=O)C(O)CCCl", "product": "CC(=O)[CH]CCCl + [OH]", "bond_dissociation_enthalpy_kcal_per_mol": 89.8}
{"substituent": "vinyl", "molecule": "C=CCC(O)C(C)=O", "product": "C=CC[CH]C(C)=O + [OH]", "bond_dissociation_enthalpy_kcal_per_mol": 90.1}
{"substituent": "phenyl", "molecule": "CC(=O)C(O)Cc1ccccc1", "product": "CC(=O)[CH]Cc1ccccc1 + [OH]", "bond_dissociation_enthalpy_kcal_per_mol": 89.0}
{"substituent": "H", "molecule": "CC(=O)C(C)O", "product": "C[CH]C(C)=O + [OH]", "bond_dissociation_enthalpy_kcal_per_mol": 88.6}
{"substituent": "hydroxy", "molecule": "CC(=O)C(O)CO", "product": "CC(=O)[CH]CO + [OH]", "bond_dissociation_enthalpy_kcal_per_mol": 91.2}
{"substituent": "methoxycarbonyl", "molecule": "COC(=O)CC(O)C(C)=O", "product": "COC(=O)C[CH]C(C)=O + [OH]", "bond_dissociation_enthalpy_kcal_per_mol": 89.7}
{"substituent": "4-chlorophenyl", "molecule": "CC(=O)C(O)Cc1ccc(Cl)cc1", "product": "CC(=O)[CH]Cc1ccc(Cl)cc1 + [OH]", "bond_dissociation_enthalpy_kcal_per_mol": 89.0}